# Geometry, computed (gas phase, Å, at the energy minimum)

## O=C(O)NC(=O)c1nnon1, C3H2N4O4

Rotational constants (GHz): 3.239, 0.619, 0.520

13
O=C(O)NC(=O)c1nnon1
O -0.461 0.502 3.215
C -0.886 0.068 2.188
O -2.059 -0.518 2.035
N -0.104 0.166 1.004
C -0.456 -0.276 -0.231
O -1.503 -0.832 -0.503
C 0.579 -0.012 -1.266
N 1.781 0.606 -0.998
N 2.412 0.681 -2.077
O 1.615 0.106 -3.072
N 0.465 -0.321 -2.523
H -2.175 -0.786 1.099
H 0.791 0.615 1.130

## O=C(O)N[C@@H](NS(=O)(=O)c1ccccc1)c1occc1/C=N/O, C13H13N3O6S

Rotational constants (GHz): 0.276, 0.253, 0.183

36
O=C(O)N[C@@H](NS(=O)(=O)c1ccccc1)c1occc1/C=N/O
O -3.401 0.404 -0.780
C -3.359 -0.603 -1.450
O -4.404 -1.089 -2.150
N -2.259 -1.375 -1.607
C -1.096 -1.099 -0.780
N -0.315 -2.323 -0.693
S 0.249 -2.767 0.793
O 1.135 -3.851 0.534
O -0.888 -2.891 1.642
C 1.180 -1.379 1.346
C 2.436 -1.145 0.789
C 3.124 0.006 1.144
C 2.561 0.908 2.044
C 1.314 0.657 2.604
C 0.614 -0.493 2.256
C -0.273 0.029 -1.311
O 0.509 -0.266 -2.386
C 1.210 0.868 -2.681
C 0.896 1.863 -1.825
C -0.082 1.318 -0.920
C -0.732 1.990 0.188
N -0.326 3.154 0.527
O -1.058 3.618 1.627
H -5.133 -0.480 -1.987
H -2.361 -2.304 -1.976
H -1.440 -0.829 0.220
H 0.417 -2.390 -1.390
H 2.862 -1.860 0.100
H 4.099 0.201 0.719
H 3.097 1.808 2.308
H 0.878 1.361 3.298
H -0.356 -0.711 2.679
H 1.875 0.798 -3.522
H 1.286 2.864 -1.818
H -1.554 1.508 0.708
H -0.706 4.501 1.754

## O=C(O)N[C@@H]1CCC[C@H](F)[C@@H](/C=C/[N+](=O)[O-])CC1, C11H17FN2O4

Rotational constants (GHz): 0.465, 0.250, 0.173

35
O=C(O)N[C@@H]1CCC[C@H](F)[C@@H](/C=C/[N+](=O)[O-])CC1
O -2.493 -2.654 -1.648
C -1.689 -2.268 -2.466
O -1.308 -3.001 -3.541
N -1.059 -1.076 -2.445
C -1.285 -0.115 -1.376
C -0.837 1.251 -1.893
C -0.769 2.379 -0.858
C 0.566 2.583 -0.124
C 0.783 1.794 1.157
F 1.607 2.562 1.990
C 1.477 0.434 1.027
C 1.478 -0.218 2.378
C 1.033 -1.443 2.631
N 1.071 -1.974 3.989
O 1.498 -1.275 4.894
O 0.656 -3.119 4.119
C 0.912 -0.434 -0.094
C -0.619 -0.563 -0.076
H -1.803 -3.824 -3.478
H -0.408 -0.875 -3.181
H -2.361 -0.087 -1.196
H 0.141 1.161 -2.375
H -1.533 1.534 -2.684
H -0.973 3.309 -1.388
H -1.578 2.272 -0.130
H 0.611 3.625 0.190
H 1.405 2.429 -0.808
H -0.164 1.696 1.693
H 2.520 0.674 0.791
H 1.855 0.364 3.209
H 0.621 -2.155 1.938
H 1.234 -0.004 -1.043
H 1.387 -1.414 -0.049
H -1.045 0.021 0.741
H -0.933 -1.590 0.106

## O=C(O)NC/C=C\OC(n1ncnn1)n1ncnn1, C7H9N9O3

Rotational constants (GHz): 0.652, 0.251, 0.218

28
O=C(O)NC/C=C\OC(n1ncnn1)n1ncnn1
O 0.299 4.338 0.449
C -0.265 3.357 0.878
O -0.460 3.136 2.203
N -0.801 2.361 0.137
C -0.445 2.269 -1.268
C 0.950 1.736 -1.469
C 1.237 0.441 -1.439
O 0.214 -0.491 -1.311
C 0.547 -1.574 -0.529
N -0.460 -2.586 -0.722
N -0.239 -3.635 -1.505
C -1.418 -4.228 -1.462
N -2.312 -3.564 -0.691
N -1.689 -2.516 -0.231
N 0.645 -1.201 0.871
N -0.169 -0.359 1.490
C 0.336 -0.372 2.711
N 1.409 -1.188 2.827
N 1.596 -1.707 1.646
H -0.086 3.906 2.643
H -0.989 1.495 0.620
H -0.528 3.262 -1.699
H -1.172 1.620 -1.748
H 1.767 2.431 -1.605
H 2.231 0.024 -1.541
H 1.502 -2.030 -0.788
H -1.639 -5.142 -1.980
H -0.061 0.218 3.516